Calculated reaction enthalpies from bond strengths (isolated molecules, 298.15 K, bond dissociation enthalpies in kJ/mol, from a machine-learned potential, ±2 kJ/mol):

COC1CCCC(SC)N1 + [H][H] → CSC1CCCCN1 + CO: ΔH -32.8 kJ/mol
  broken: C-O in COC1CCCC(SC)N1 355.5, H-H in [H][H] 435.4
  formed: C-H in CSC1CCCCN1 385.6, O-H in CO 438.1

COC1CCCCN1 + BrBr → BrCOC1CCCCN1 + Br: ΔH -62.8 kJ/mol
  broken: C-H in COC1CCCCN1 397.6, Br-Br in BrBr 192.5
  formed: C-Br in BrCOC1CCCCN1 288.2, H-Br in Br 364.7

CS(=O)(=O)C1CCCC(N)N1 + ClCl → Cl + CS(=O)(=O)C1(Cl)CCCC(N)N1: ΔH -128.9 kJ/mol
  broken: H-C in CS(=O)(=O)C1CCCC(N)N1 366.8, Cl-Cl in ClCl 242.0
  formed: H-Cl in Cl 431.1, C-Cl in CS(=O)(=O)C1(Cl)CCCC(N)N1 306.6